## (MgO)4 clusters (from a machine-learned potential, ±0.5 kcal/mol), calculated

| isomer | shape | neighbours per atom | relative energy (kcal/mol) |
| --- | --- | --- | --- |
| A | round | 3.0 | 0 |
| B | flat | 2.0 | 27 |
| C | flat | 2.5 | 36 |
| D | flat | 2.2 | 40 |
| E | compact | 2.5 | 67 |
| F | compact | 2.8 | 88 |
| G | compact | 2.5 | 89 |

Isomer A (Å):
Mg (-0.29, 1.02, 1.11); O (0.84, 1.30, -0.44); O (-0.21, -1.19, -1.39); O (-1.88, 0.59, 0.10); Mg (-1.24, -1.23, 0.24); O (0.25, -0.81, 1.41); Mg (-0.71, 0.68, -1.43); Mg (1.23, -0.59, -0.25)

Neighbours:
Mg: 4 with 3 O
O: 4 with 3 Mg

Isomer B (Å):
atom,x,y,z
Mg,1.163,1.747,0.521
O,1.122,0.945,-1.096
O,0.859,1.673,2.300
O,-0.119,-2.254,-0.510
Mg,0.202,0.170,3.056
Mg,0.535,-0.753,-1.269
O,-0.380,-1.530,2.887
Mg,-0.417,-2.331,1.269

Neighbours:
Mg: 4 with 2 O
O: 4 with 2 Mg

Isomer C (Å):
Mg -3.407 -1.770 -0.348
O 1.538 0.439 0.779
O -4.373 -0.401 0.335
Mg 0.573 1.807 1.465
O -1.161 1.293 1.188
O -1.673 -1.248 -0.087
Mg -0.106 -0.357 0.366
Mg -2.729 0.403 0.734

Neighbours:
Mg: 2 with 2 O, 2 with 3 O
O: 2 with 2 Mg, 2 with 3 Mg


## (SrO)3 clusters (from a machine-learned potential, ±0.5 kcal/mol)

isomer,shape,neighbours per atom,relative energy (kcal/mol)
A,flattened,2.3,0
B,flat,2.0,0
C,compact,2.7,10
D,long,2.7,54
E,long,2.3,56
F,long,3.0,64
G,compact,3.0,68

Isomer A (Å):
Sr (0.56, -0.81, 1.80); O (-0.11, -1.05, -0.31); O (-0.98, 0.58, 2.10); Sr (-1.98, 0.54, 0.05); Sr (-0.02, -0.50, -2.47); O (-1.55, 0.88, -2.16)

Neighbours:
O: 2 with 2 Sr, 1 with 3 Sr
Sr: 2 with 2 O, 1 with 3 O

Isomer B (Å):
6
Sr3O3
Sr     -1.257      1.258      1.094
O       1.285     -2.081      0.005
Sr      0.775     -1.913      2.111
O      -0.586      0.860     -0.934
Sr      0.687     -0.764     -1.617
O      -0.495     -0.197      2.515

Neighbours:
O: 3 with 2 Sr
Sr: 3 with 2 O

Isomer C (Å):
atom,x,y,z
O,1.219,1.007,-0.455
Sr,2.089,-0.139,-2.426
Sr,-0.852,0.770,-1.005
Sr,1.503,-1.314,0.258
O,3.124,-1.478,-1.123
O,-0.012,-1.110,-1.643

Neighbours:
O: 2 with 3 Sr, 1 with 2 Sr
Sr: 2 with 3 O, 1 with 2 O